**Calculated electron affinities of radicals (gas phase, 298.15 K, from a machine-learned potential, ±0.5 kcal/mol)**

radical: anion | electron affinity (kcal/mol)
- CC1([N]O)CCCCC1: CC1([N-]O)CCCCC1 | 9.7
- CC1(N[O])CCCCC1: CC1(N[O-])CCCCC1 | 11.7
- CN(C)CC(N)C[NH]: CN(C)CC(N)C[NH-] | 21.6
- CN(C)CC([NH])CN: CN(C)CC([NH-])CN | 26.2
- CSCC(=O)CC[NH]: CSCC(=O)CC[NH-] | 31.5
- CC(C)(O)[CH]C(N)=O: CC(C)(O)[CH-]C(N)=O | 43.9
- CS[CH]C(=O)CCN: CS[CH-]C(=O)CCN | 45.0
- CC=N[CH]C(=O)O: CC=N[CH-]C(=O)O | 45.6
- C#CCC(=C)[O]: C#CCC(=C)[O-] | 46.8
- CSCC(=O)[CH]CN: CSCC(=O)[CH-]CN | 49.1
- CC(C)([O])CC(N)=O: CC(C)([O-])CC(N)=O | 66.8
- [O]C(C=CC=O)CCl: O=CC=CC([O-])CCl | 71.5
- CC(C)(O)CC([NH])=O: CC(C)(O)CC([NH-])=O | 77.3
- [C]#CCC(=C)O: [C-]#CCC(=C)O | 80.1
- CC=NCC([O])=O: CC=NCC(=O)[O-] | 81.9